Electron affinities of radicals (calculated, isolated molecules, 298.15 K, from a machine-learned potential, ±1.9 kJ/mol):

radical: anion | electron affinity (kJ/mol)
- C1CC2C[N]CC2CS1: C1CC2C[N-]CC2CS1 | 82
- C1CC2C[N]C2N1: C1CC2C[N-]C2N1 | 86
- C1CC2C[N]CC2N1: C1CC2C[N-]CC2N1 | 95
- C1CC2C[N]CC2S1: C1CC2C[N-]CC2S1 | 96
- C1CC2CNCC2[N]1: C1CC2CNCC2[N-]1 | 97
- C1CC2CNC2[N]1: C1CC2CNC2[N-]1 | 115